## Conformers (computed, gas phase, atoms numbered as in the SMILES, hydrogens last, ±0.004 eV)

### Brc1n[nH]nc1/N=C/c1ccnnc1

conformer: shape | energy above the lowest (eV)
1: N5-C6-N7-C8 -4°; N7-C8-C9-C10 0° | 0.000
2: N5-C6-N7-C8 3°; N7-C8-C9-C10 -180° | 0.019

### Brc1n[nH]nc1/N=C\c1ccnnc1

1: N5-C6-N7-C8 -123°; N7-C8-C9-C10 34° | 0.000
2: N5-C6-N7-C8 123°; N7-C8-C9-C10 145° | 0.011
3: N5-C6-N7-C8 48°; N7-C8-C9-C10 -143° | 0.023

### CS(=O)(=O)C/C=N/CC(=O)O

1: C1-S2-C5-C6 -66°; S2-C5-C6-N7 106°; C6-N7-C8-C9 106°; N7-C8-C9-O10 -20°; C8-C9-O11-H20 177° | 0.000
2: C1-S2-C5-C6 -68°; S2-C5-C6-N7 105°; C6-N7-C8-C9 118°; N7-C8-C9-O10 147°; C8-C9-O11-H20 -177° | 0.067
3: C1-S2-C5-C6 -73°; S2-C5-C6-N7 103°; C6-N7-C8-C9 -99°; N7-C8-C9-O10 26°; C8-C9-O11-H20 -176° | 0.090
4: C1-S2-C5-C6 73°; S2-C5-C6-N7 -105°; C6-N7-C8-C9 141°; N7-C8-C9-O10 -166°; C8-C9-O11-H20 -4°; hydrogen bond O11-H···N7 1.99 Å | 0.098
5: C1-S2-C5-C6 70°; S2-C5-C6-N7 -104°; C6-N7-C8-C9 117°; N7-C8-C9-O10 138°; C8-C9-O11-H20 -178° | 0.114